Enthalpies of isomers, computed (isolated molecules, 298.15 K):

C17H30N3OP (±1.3 kJ/mol):

| isomer | ΔH relative to the lowest isomer listed (kJ/mol) |
| --- | --- |
| CNC[P@@](C)[C@@H]1CCC[C@@]1(NCc1cccc(CN)c1)OC | 0 |
| CNC[P@@](C)[C@H]1CCC[C@]1(NCc1cccc(CN)c1)OC | 2 |
| CNC[P@@](C)[C@H]1CCC[C@@]1(NCc1cccc(CN)c1)OC | 3 |
| CNC[P@@](C)[C@@H]1CCC[C@]1(NCc1cccc(CN)c1)OC | 4 |

C12H24N2O2 (±1.1 kJ/mol):

| isomer | ΔH relative to the lowest isomer listed (kJ/mol) |
| --- | --- |
| CC(C)(CCO[C@@H]1CCC[C@@H](C=O)C1)NN | 0 |
| CC(C)(CCO[C@@H]1CCC[C@H](C=O)C1)NN | 6 |

C18H23N (±3 kJ/mol):

| isomer | ΔH relative to the lowest isomer listed (kJ/mol) |
| --- | --- |
| Cc1ccc(CNc2cccc(C(C)C)c2)cc1C | 0 |
| Cc1cccc([C@@H](Cc2ccncc2)C(C)(C)C)c1 | 6 |
| C[C@@H]1CCC[C@@H]2N[C@@H](C#Cc3ccccc3)C[C@@H]2C1 | 176 |
| C(#C[C@@H]1CCCCC[C@H]2CC[C@@H]21)Cc1cccnc1 | 268 |

C11H22NP (±1 kJ/mol):

| isomer | ΔH relative to the lowest isomer listed (kJ/mol) |
| --- | --- |
| CP(C)[C@@H]1CCC[C@@H]2CCCN[C@@H]21 | 0 |
| CP(C)[C@@H]1CCC[C@@H]2CCCN[C@H]21 | 1 |
| CP(C)[C@@H]1CCC[C@H]2CCCN[C@@H]21 | 7 |
| CP(C)[C@@H]1CCC[C@H]2CCCN[C@H]21 | 33 |